Enthalpies of isomers of C12H20BrN3Si, calculated (gas phase, 298.15 K, machine-learned potential, ±0.3 kcal/mol)

isomer	relative enthalpy (kcal/mol)
Cc1cnnc(N[C@@]2(Br)C[C@]2(C)[Si](C)(C)C)c1	0.0
Cc1cnnc(N[C@@]2(Br)C[C@@]2(C)[Si](C)(C)C)c1	0.3